Geometry and vibrations, calculated (gas phase, Å, at the energy minimum):

**CC(C)(C)c1ncncc1N, C8H13N3**

Harmonic vibrations (cm^-1): 79, 100, 167, 197, 234, 245, 289, 298, 311, 330, 334, 379, 404, 485, 501, 549, 608, 615, 659, 695, 802, 838, 893, 921, 949, 956, 970, 974, 1042, 1052, 1094, 1150, 1170, 1217, 1243, 1250, 1278, 1321, 1351, 1406, 1408, 1435, 1444, 1480, 1485, 1491, 1496, 1507, 1510, 1528, 1589, 1624, 1668, 3036, 3039, 3043, 3109, 3110, 3114, 3121, 3139, 3140, 3140, 3194, 3568, 3679
Zero-point energy: 5.607 eV
Entropy at 298.15 K (vibrations below 60 cm^-1 counted as 60): 420.2 J/(mol K)
Rotational constants (GHz): 1.797, 0.970, 0.733

24
CC(C)(C)c1ncncc1N C8H13N3
H -0.969 -2.521 0.153
C -1.595 -1.639 0.038
N 2.253 0.372 2.459
H -1.276 1.654 -0.948
C 1.396 -0.645 2.490
H -0.971 -1.081 -2.508
H 0.788 1.627 -1.500
C 2.129 1.180 1.412
H -2.238 0.955 0.345
H 1.950 2.503 -0.708
H 0.469 -1.698 -1.694
H 1.473 -1.325 3.327
N 1.103 1.966 -0.609
C -0.789 -0.439 -0.456
C 0.314 -0.095 0.540
C -1.758 0.741 -0.609
H -2.536 0.477 -1.326
H 2.815 2.019 1.359
H -2.056 -1.434 1.002
H 0.420 -0.038 -2.268
N 0.452 -0.908 1.593
C -0.175 -0.826 -1.808
C 1.180 1.009 0.406
H -2.380 -1.855 -0.689

**C1C[C@@H]2CNCO[C@@H]2NCN1, C7H15N3O**

Harmonic vibrations (cm^-1): 80, 148, 177, 251, 276, 318, 335, 391, 405, 423, 441, 499, 558, 594, 665, 712, 795, 828, 838, 869, 906, 929, 958, 968, 1003, 1047, 1056, 1072, 1089, 1114, 1130, 1179, 1192, 1203, 1220, 1235, 1268, 1282, 1312, 1338, 1340, 1350, 1364, 1372, 1388, 1404, 1418, 1425, 1448, 1480, 1486, 1491, 1496, 1501, 1509, 1511, 1527, 2888, 2910, 2923, 3001, 3019, 3027, 3034, 3074, 3091, 3095, 3100, 3135, 3516, 3532, 3615
Zero-point energy: 6.421 eV
Entropy at 298.15 K (vibrations below 60 cm^-1 counted as 60): 393.2 J/(mol K)
Rotational constants (GHz): 2.127, 0.884, 0.715

26
C1C[C@@H]2CNCO[C@@H]2NCN1 C7H15N3O
C -0.939 -2.553 0.608
H -0.810 3.166 -0.023
C -0.141 -0.174 -0.710
H 1.320 -1.617 -0.096
N 0.924 2.372 0.763
C 0.674 -0.861 0.387
C -0.933 1.028 -0.186
N -1.809 -2.020 -0.402
H 2.222 1.168 -0.410
H 0.240 2.461 -1.255
H 2.774 1.587 1.212
H -1.518 -3.060 1.374
H -0.404 -1.947 -1.911
C 1.898 1.296 0.637
H -2.505 -1.430 0.039
H -1.817 1.164 -0.815
C -1.032 -1.242 -1.360
N 1.401 0.064 1.198
H 0.552 0.173 -1.483
H 1.405 3.259 0.697
H -1.272 0.841 0.833
O -0.181 -1.562 1.284
C -0.141 2.331 -0.229
H -1.708 -0.779 -2.078
H 2.062 -0.399 1.798
H -0.261 -3.267 0.126

**Oc1cncc(F)c1, C5H4FNO**

Harmonic vibrations (cm^-1): 227, 240, 325, 350, 466, 478, 526, 544, 615, 708, 733, 874, 895, 924, 997, 1038, 1158, 1178, 1219, 1291, 1329, 1349, 1478, 1528, 1639, 1656, 3153, 3204, 3229, 3836
Zero-point energy: 2.305 eV
Entropy at 298.15 K (vibrations below 60 cm^-1 counted as 60): 329.3 J/(mol K)
Rotational constants (GHz): 3.889, 1.835, 1.247

12
Oc1cncc(F)c1 C5H4FNO
H -0.391 -2.103 -1.808
H 1.393 1.561 -1.138
C 0.768 0.760 -0.759
C 0.241 0.835 0.528
C -0.767 -1.254 0.128
C -0.213 -1.271 -1.143
H 1.016 2.531 0.908
F -1.525 -2.284 0.523
N 0.547 -0.268 -1.577
H -0.984 -0.187 1.984
C -0.555 -0.203 0.995
O 0.470 1.884 1.360

**CC(=O)Oc1cccc(C(=O)CC(F)(F)F)c1, C11H9F3O3**

Harmonic vibrations (cm^-1): 23, 34, 40, 45, 72, 85, 91, 133, 171, 194, 271, 291, 316, 335, 379, 424, 435, 486, 512, 531, 540, 543, 592, 609, 638, 675, 697, 731, 779, 822, 864, 881, 909, 940, 952, 954, 1006, 1019, 1030, 1043, 1071, 1106, 1131, 1176, 1181, 1220, 1248, 1278, 1292, 1316, 1338, 1348, 1374, 1410, 1466, 1480, 1482, 1487, 1526, 1639, 1651, 1744, 1822, 3068, 3097, 3144, 3159, 3185, 3197, 3212, 3220, 3242
Zero-point energy: 5.046 eV
Entropy at 298.15 K (vibrations below 60 cm^-1 counted as 60): 536.8 J/(mol K)
Rotational constants (GHz): 0.649, 0.304, 0.228

26
CC(=O)Oc1cccc(C(=O)CC(F)(F)F)c1 C11H9F3O3
H -1.862 0.350 3.649
F 2.906 -0.141 -0.535
F 3.579 -1.783 -1.757
F 4.030 -1.748 0.349
H 0.386 -0.026 -0.739
C 1.810 -2.222 -0.289
C 0.221 -0.846 1.256
C -1.055 1.009 0.440
C -1.977 2.698 -2.664
O 1.575 -2.618 2.029
H -1.040 3.221 -2.850
C -0.414 -0.728 2.496
C -0.098 0.031 0.221
C 3.090 -1.469 -0.552
O -1.361 1.956 -0.528
C 1.227 -1.934 1.091
O -1.783 0.368 -2.085
H -2.653 3.393 -2.174
H 2.052 -3.281 -0.321
H 1.115 -1.988 -1.092
H -2.396 2.351 -3.601
H -2.435 1.909 1.793
C -1.367 0.258 2.694
C -1.712 1.523 -1.775
H -0.146 -1.417 3.283
C -1.695 1.133 1.661

**C#C[C@@H]1CCN(c2ccccc2)C(=O)C1, C13H13NO**

Harmonic vibrations (cm^-1): 42, 43, 74, 99, 156, 170, 210, 276, 289, 334, 392, 411, 419, 433, 495, 545, 569, 602, 606, 625, 653, 658, 702, 706, 730, 773, 819, 843, 882, 914, 928, 970, 982, 1001, 1005, 1020, 1028, 1055, 1084, 1107, 1129, 1173, 1182, 1188, 1205, 1241, 1259, 1289, 1320, 1328, 1344, 1361, 1368, 1378, 1393, 1455, 1469, 1490, 1494, 1527, 1537, 1636, 1650, 1733, 2172, 3030, 3048, 3049, 3063, 3097, 3109, 3133, 3184, 3192, 3205, 3212, 3236, 3461
Zero-point energy: 6.260 eV
Entropy at 298.15 K (vibrations below 60 cm^-1 counted as 60): 469.1 J/(mol K)
Rotational constants (GHz): 1.321, 0.382, 0.344

28
C#C[C@@H]1CCN(c2ccccc2)C(=O)C1 C13H13NO
O -1.951 0.339 -1.398
C -1.352 -0.402 -0.643
C 1.447 1.704 0.095
H -0.018 0.709 -2.790
C 0.656 0.949 -0.769
H -2.437 -0.309 4.131
C -2.149 -0.874 3.280
C 0.062 -2.336 0.957
C -2.035 -1.663 -0.146
C 2.169 2.791 -0.388
C 2.106 3.134 -1.730
C 0.597 1.289 -2.121
H 1.676 -0.971 0.576
H 2.664 3.980 -2.105
H -1.847 -3.298 1.229
H 2.776 3.369 0.295
N -0.041 -0.192 -0.276
H 1.497 1.458 1.145
C -1.455 -2.285 1.122
H 0.298 -2.932 0.074
C 0.612 -0.935 0.805
H -3.088 -1.417 -0.034
H -1.954 -2.384 -0.963
H 0.492 -0.404 1.752
H 0.533 -2.805 1.820
C -1.838 -1.524 2.313
C 1.317 2.377 -2.591
H 1.264 2.631 -3.640